Bonds broken and formed (calculated, isolated molecules, 298.15 K, bond dissociation enthalpies in kcal/mol, from a machine-learned potential, ±0.5 kcal/mol)

CSCC=COC(C)=O + O -> CSCC=CO + CC(=O)O: ΔH -1.1 kcal/mol
  broken: C-O in CSCC=COC(C)=O 100.7, O-H in O 118.6
  formed: C-O in CSCC=CO 111.1, O-H in CC(=O)O 109.3